Bond dissociation enthalpy by substituent (calculated, gas phase, 298.15 K, from a machine-learned potential, ±0.5 kcal/mol)

{"substituent": "tert-butyl", "molecule": "CC(C)(C)CC(=O)Cc1ccccc1", "product": "CC(C)(C)C[C]=O + [CH2]c1ccccc1", "bond_dissociation_enthalpy_kcal_per_mol": 70.8}
{"substituent": "ethyl", "molecule": "CCCC(=O)Cc1ccccc1", "product": "CCC[C]=O + [CH2]c1ccccc1", "bond_dissociation_enthalpy_kcal_per_mol": 71.8}
{"substituent": "nitrosooxy", "molecule": "O=NOCC(=O)Cc1ccccc1", "product": "O=[C]CON=O + [CH2]c1ccccc1", "bond_dissociation_enthalpy_kcal_per_mol": 73.4}
{"substituent": "carboxy", "molecule": "O=C(O)CC(=O)Cc1ccccc1", "product": "O=[C]CC(=O)O + [CH2]c1ccccc1", "bond_dissociation_enthalpy_kcal_per_mol": 73.6}
{"substituent": "cyclopropyl", "molecule": "O=C(Cc1ccccc1)CC1CC1", "product": "O=[C]CC1CC1 + [CH2]c1ccccc1", "bond_dissociation_enthalpy_kcal_per_mol": 71.9}
{"substituent": "carbamoyl", "molecule": "NC(=O)CC(=O)Cc1ccccc1", "product": "NC(=O)C[C]=O + [CH2]c1ccccc1", "bond_dissociation_enthalpy_kcal_per_mol": 73.2}
{"substituent": "methoxy", "molecule": "COCC(=O)Cc1ccccc1", "product": "COC[C]=O + [CH2]c1ccccc1", "bond_dissociation_enthalpy_kcal_per_mol": 71.9}
{"substituent": "acetoxy", "molecule": "CC(=O)OCC(=O)Cc1ccccc1", "product": "CC(=O)OC[C]=O + [CH2]c1ccccc1", "bond_dissociation_enthalpy_kcal_per_mol": 72.5}
{"substituent": "trifluoromethyl", "molecule": "O=C(Cc1ccccc1)CC(F)(F)F", "product": "O=[C]CC(F)(F)F + [CH2]c1ccccc1", "bond_dissociation_enthalpy_kcal_per_mol": 72.7}
{"substituent": "4-aminophenyl", "molecule": "Nc1ccc(CC(=O)Cc2ccccc2)cc1", "product": "Nc1ccc(C[C]=O)cc1 + [CH2]c1ccccc1", "bond_dissociation_enthalpy_kcal_per_mol": 73.2}
{"substituent": "ethynyl", "molecule": "C#CCC(=O)Cc1ccccc1", "product": "C#CC[C]=O + [CH2]c1ccccc1", "bond_dissociation_enthalpy_kcal_per_mol": 73.4}
{"substituent": "carboxymethyl", "molecule": "O=C(O)CCC(=O)Cc1ccccc1", "product": "O=[C]CCC(=O)O + [CH2]c1ccccc1", "bond_dissociation_enthalpy_kcal_per_mol": 73.3}

{"substituent": "chloromethyl", "molecule": "C=CC(CCl)OC(=O)CC(F)F", "product": "C=[C]C(CCl)OC(=O)CC(F)F + [H]", "bond_dissociation_enthalpy_kcal_per_mol": 110.1}
{"substituent": "H", "molecule": "C=CCOC(=O)CC(F)F", "product": "C=[C]COC(=O)CC(F)F + [H]", "bond_dissociation_enthalpy_kcal_per_mol": 109.8}
{"substituent": "trifluoromethoxy", "molecule": "C=CC(OC(=O)CC(F)F)OC(F)(F)F", "product": "C=[C]C(OC(=O)CC(F)F)OC(F)(F)F + [H]", "bond_dissociation_enthalpy_kcal_per_mol": 112.3}
{"substituent": "trimethylsilyl", "molecule": "C=CC(OC(=O)CC(F)F)[Si](C)(C)C", "product": "C=[C]C(OC(=O)CC(F)F)[Si](C)(C)C + [H]", "bond_dissociation_enthalpy_kcal_per_mol": 108.5}
{"substituent": "fluoro", "molecule": "C=CC(F)OC(=O)CC(F)F", "product": "C=[C]C(F)OC(=O)CC(F)F + [H]", "bond_dissociation_enthalpy_kcal_per_mol": 111.9}
{"substituent": "trifluoromethyl", "molecule": "C=CC(OC(=O)CC(F)F)C(F)(F)F", "product": "C=[C]C(OC(=O)CC(F)F)C(F)(F)F + [H]", "bond_dissociation_enthalpy_kcal_per_mol": 111.5}
{"substituent": "amino", "molecule": "C=CC(N)OC(=O)CC(F)F", "product": "C=[C]C(N)OC(=O)CC(F)F + [H]", "bond_dissociation_enthalpy_kcal_per_mol": 111.1}

{"substituent": "H", "molecule": "CC(=N)OCC(=O)O", "product": "CC(=[N])OCC(=O)O + [H]", "bond_dissociation_enthalpy_kcal_per_mol": 99.6}
{"substituent": "allyl", "molecule": "C=CCCC(=N)OCC(=O)O", "product": "C=CCCC(=[N])OCC(=O)O + [H]", "bond_dissociation_enthalpy_kcal_per_mol": 99.5}
{"substituent": "chloro", "molecule": "N=C(CCl)OCC(=O)O", "product": "[N]=C(CCl)OCC(=O)O + [H]", "bond_dissociation_enthalpy_kcal_per_mol": 103.4}
{"substituent": "cyanomethyl", "molecule": "N#CCCC(=N)OCC(=O)O", "product": "[N]=C(CCC#N)OCC(=O)O + [H]", "bond_dissociation_enthalpy_kcal_per_mol": 99.9}
{"substituent": "methoxymethyl", "molecule": "COCCC(=N)OCC(=O)O", "product": "COCCC(=[N])OCC(=O)O + [H]", "bond_dissociation_enthalpy_kcal_per_mol": 99.7}
{"substituent": "cyclobutyl", "molecule": "N=C(CC1CCC1)OCC(=O)O", "product": "[N]=C(CC1CCC1)OCC(=O)O + [H]", "bond_dissociation_enthalpy_kcal_per_mol": 98.8}